## Calculated conformers of C#C[C@H]1[C@@H]2CO[C@H]2CN[C@@H]1N (isolated molecules, atoms numbered as in the SMILES, hydrogens last, ±0.4 kJ/mol)

| conformer | shape | relative energy (kJ/mol) |
| --- | --- | --- |
| 1 | N9-C10-N11-H22 -179°; C2 on C3 equatorial; C5 on C4 equatorial; O6 on C7 equatorial; N11 on C10 equatorial | 0.0 |
| 2 | N9-C10-N11-H22 178°; C2 on C3 equatorial; C5 on C4 equatorial; O6 on C7 equatorial; N11 on C10 equatorial | 2.4 |
| 3 | N9-C10-N11-H22 -69°; C2 on C3 equatorial; C5 on C4 equatorial; O6 on C7 equatorial; N11 on C10 equatorial | 10.8 |
| 4 | N9-C10-N11-H22 -47°; C2 on C3 equatorial; C5 on C4 equatorial; O6 on C7 equatorial; N11 on C10 equatorial | 11.5 |
| 5 | N9-C10-N11-H22 73°; C2 on C3 equatorial; C5 on C4 equatorial; O6 on C7 equatorial; N11 on C10 equatorial | 16.2 |